A relaxed molecule: calculated positions (Å); atoms in the order of the SMILES, hydrogens last

**CS[C@@H](N)C(=O)NCC(F)(F)F**

atom,x (Å),y (Å),z (Å)
C1,-1.042,1.196,1.891
S2,-0.406,2.195,0.532
C3,1.212,1.374,0.242
N4,2.186,1.469,1.288
C5,0.954,-0.098,-0.047
O6,1.165,-0.959,0.783
N7,0.459,-0.363,-1.289
C8,-0.016,-1.676,-1.622
C9,-1.520,-1.780,-1.500
F10,-2.130,-0.914,-2.322
F11,-1.934,-3.006,-1.825
F12,-1.944,-1.517,-0.265
H13,-1.967,1.671,2.206
H14,-0.342,1.193,2.722
H15,-1.247,0.177,1.573
H16,1.569,1.870,-0.661
H17,2.133,2.361,1.759
H18,2.050,0.717,1.951
H19,0.138,0.416,-1.838
H20,0.433,-2.387,-0.933
H21,0.249,-1.941,-2.644

Bonds of each atom but hydrogen, with their lengths:
C1: S2 1.803, H13 1.086, H14 1.087, H15 1.087
S2: C1 1.803, C3 1.837
C3: S2 1.837, N4 1.432, C5 1.522, H16 1.090
N4: C3 1.432, H17 1.010, H18 1.012
C5: C3 1.522, O6 1.214, N7 1.363
O6: C5 1.214
N7: C5 1.363, C8 1.435, H19 1.006
C8: N7 1.435, C9 1.513, H20 1.087, H21 1.089
C9: C8 1.513, F10 1.341, F11 1.334, F12 1.332
F10: C9 1.341
F11: C9 1.334
F12: C9 1.332

Double bond: C5=O6

C3 [C@@H]: H16, N4, C5 clockwise seen from S2